Conformers of CC(C)C[P@@](C)c1cncc(Br)n1, computed (isolated molecules, atoms numbered as in the SMILES, hydrogens last, ±0.1 kcal/mol)

conformer,shape,ΔE (kcal/mol)
1,C1-C2-C4-P5 170°; C2-C4-P5-C6 -173°; C4-P5-C7-C8 131°,0.00
2,C1-C2-C4-P5 -174°; C2-C4-P5-C6 174°; C4-P5-C7-C8 138°,0.13
3,C1-C2-C4-P5 -64°; C2-C4-P5-C6 174°; C4-P5-C7-C8 138°,0.65
4,C1-C2-C4-P5 62°; C2-C4-P5-C6 71°; C4-P5-C7-C8 120°,0.67
5,C1-C2-C4-P5 -169°; C2-C4-P5-C6 79°; C4-P5-C7-C8 129°,0.73